Conformers (computed, gas phase, atoms numbered as in the SMILES, hydrogens last, ±0.1 kcal/mol)

CC(C)(C)CNC(=O)[C@@H](N)c1ccccc1:

conformer,shape,ΔE (kcal/mol)
1,C1-C2-C5-N6 61°; C2-C5-N6-C7 96°; C5-N6-C7-O8 8°; N6-C7-C9-N10 -28°; C7-C9-N10-H30 -72°,0.00
2,C1-C2-C5-N6 -61°; C2-C5-N6-C7 -102°; C5-N6-C7-O8 3°; N6-C7-C9-N10 -24°; C7-C9-N10-H30 -74°,0.99
3,C1-C2-C5-N6 -60°; C2-C5-N6-C7 104°; C5-N6-C7-O8 3°; N6-C7-C9-N10 -140°; C7-C9-N10-H30 -39°,1.22
4,C1-C2-C5-N6 -179°; C2-C5-N6-C7 -97°; C5-N6-C7-O8 -8°; N6-C7-C9-N10 156°; C7-C9-N10-H30 28°; hydrogen bond N10-H···O8 2.17 Å,1.57
5,C1-C2-C5-N6 60°; C2-C5-N6-C7 105°; C5-N6-C7-O8 -3°; N6-C7-C9-N10 12°; C7-C9-N10-H30 -157°; hydrogen bond N6-H···N10 2.11 Å,2.20

C[C@@H](Oc1ccccc1)OS(C)(=O)=O:

conformer,shape,ΔE (kcal/mol)
1,C1-C2-O3-C4 -168°; C2-O3-C4-C5 180°; C1-C2-O10-S11 90°; C2-O10-S11-C12 161°,0.00
2,C1-C2-O3-C4 -169°; C2-O3-C4-C5 -178°; C1-C2-O10-S11 91°; C2-O10-S11-C12 158°,0.01
3,C1-C2-O3-C4 -173°; C2-O3-C4-C5 69°; C1-C2-O10-S11 111°; C2-O10-S11-C12 95°,0.13
4,C1-C2-O3-C4 -160°; C2-O3-C4-C5 -13°; C1-C2-O10-S11 -65°; C2-O10-S11-C12 -82°,1.10

CC(C)(C)CO[SiH2]CF:

conformer,shape,ΔE (kcal/mol)
1,C1-C2-C5-O6 61°; C2-C5-O6-Si7 -172°; C5-O6-Si7-C8 -70°; O6-Si7-C8-F9 64°,0.00
2,C1-C2-C5-O6 -180°; C2-C5-O6-Si7 -180°; C5-O6-Si7-C8 -180°; O6-Si7-C8-F9 -180°,0.46
3,C1-C2-C5-O6 62°; C2-C5-O6-Si7 -163°; C5-O6-Si7-C8 178°; O6-Si7-C8-F9 -179°,0.51
4,C1-C2-C5-O6 -62°; C2-C5-O6-Si7 177°; C5-O6-Si7-C8 172°; O6-Si7-C8-F9 -71°,0.66
5,C1-C2-C5-O6 179°; C2-C5-O6-Si7 -173°; C5-O6-Si7-C8 -74°; O6-Si7-C8-F9 178°,0.89